Geometry and vibrations (calculated, gas phase, Å, at the energy minimum)

**CO/C(C[SiH3])=N/Cc1ccc(C#N)cc1, C11H14N2OSi**

29
CO/C(C[SiH3])=N/Cc1ccc(C#N)cc1
O -1.468 -2.231 -1.682
H 3.138 -0.225 1.731
C 2.424 1.604 3.533
H 2.182 -0.507 -0.538
N -0.094 -0.451 -1.993
H -0.994 -3.965 -2.576
H -0.497 -2.512 -3.494
C 0.359 2.148 0.491
N 2.859 1.732 4.598
H 0.963 1.250 -2.473
C -1.143 -0.940 -1.467
H 0.518 3.091 2.418
H -2.278 -2.299 1.347
C 1.829 0.286 0.107
C 1.884 1.449 2.213
C 0.882 2.310 1.767
H -0.423 2.814 0.148
H -3.143 -0.590 -0.877
H -2.066 0.781 -0.592
C -0.571 -2.969 -2.510
C -2.140 -0.304 -0.555
C 0.232 0.942 -1.725
H -2.895 -0.085 2.061
H -0.634 1.600 -1.842
C 0.820 1.138 -0.349
H -0.575 -0.635 1.711
C 2.361 0.436 1.376
Si -1.952 -0.867 1.238
H 0.421 -3.000 -2.065

Harmonic vibrations (cm^-1): 29, 41, 49, 80, 98, 116, 117, 141, 186, 208, 223, 249, 288, 352, 359, 404, 425, 458, 512, 532, 548, 555, 586, 606, 653, 693, 703, 753, 796, 821, 832, 856, 859, 868, 940, 961, 970, 973, 993, 1013, 1041, 1042, 1102, 1128, 1158, 1184, 1191, 1197, 1217, 1226, 1229, 1254, 1317, 1332, 1341, 1369, 1442, 1450, 1479, 1490, 1508, 1515, 1546, 1612, 1659, 1711, 2254, 2268, 2274, 2280, 3017, 3057, 3063, 3074, 3128, 3136, 3169, 3176, 3193, 3208, 3210
Zero-point energy: 592.7 kJ/mol
Entropy at 298.15 K (vibrations below 60 cm^-1 counted as 60): 526.6 J/(mol K)
Rotational constants (GHz): 0.969, 0.300, 0.277

**CO/C(C[SiH3])=N\Cc1ccc(C#N)cc1, C11H14N2OSi**

29
CO/C(C[SiH3])=N\Cc1ccc(C#N)cc1
H 3.786 -2.618 -1.685
C 3.769 -1.639 -1.220
C -3.081 0.913 1.100
C -4.153 0.148 0.643
Si 2.315 2.320 0.785
H 1.412 2.993 -0.160
H 0.087 -1.887 -0.041
C 3.111 0.802 0.006
H 4.348 -1.666 -0.299
H -2.447 -2.122 -1.197
H -0.948 1.170 1.076
N 0.840 0.069 -0.123
H 3.825 0.360 0.706
H -3.267 1.763 1.740
O 2.396 -1.363 -0.963
H 4.199 -0.907 -1.903
H -4.756 -1.540 -0.542
C 2.057 -0.191 -0.368
C -1.784 0.580 0.730
H -0.124 -1.091 -1.580
C -3.922 -0.952 -0.188
H 3.690 1.100 -0.871
C -0.150 -0.922 -0.500
N -6.578 0.758 1.329
H 1.616 1.974 2.033
C -1.543 -0.514 -0.096
C -5.494 0.487 1.022
H 3.420 3.248 1.116
C -2.625 -1.272 -0.550

Harmonic vibrations (cm^-1): 13, 19, 51, 61, 85, 106, 119, 165, 188, 191, 203, 239, 257, 288, 333, 407, 431, 466, 511, 515, 550, 553, 564, 603, 645, 660, 717, 738, 781, 831, 842, 853, 861, 869, 942, 960, 966, 980, 992, 1005, 1040, 1087, 1126, 1128, 1158, 1166, 1179, 1193, 1217, 1223, 1227, 1260, 1310, 1323, 1331, 1385, 1441, 1444, 1467, 1488, 1511, 1512, 1548, 1612, 1661, 1730, 2230, 2273, 2279, 2283, 3009, 3037, 3044, 3048, 3082, 3126, 3164, 3174, 3200, 3208, 3220
Zero-point energy: 590.4 kJ/mol
Entropy at 298.15 K (vibrations below 60 cm^-1 counted as 60): 536.4 J/(mol K)
Rotational constants (GHz): 1.152, 0.217, 0.184